Computed reaction enthalpies from bond strengths (isolated molecules, 298.15 K, bond dissociation enthalpies in kJ/mol, from a machine-learned potential, ±2 kJ/mol)

CS(=O)(=O)CCCC=O + C (methane) -> CC=O (acetaldehyde) + CCCS(C)(=O)=O: ΔH 15 kJ/mol
  broken: C-C in CS(=O)(=O)CCCC=O 356, C-H in C (methane) 438
  formed: C-C in CC=O (acetaldehyde) 353, C-H in CCCS(C)(=O)=O 426